# Conformers (computed, isolated molecules, atoms numbered as in the SMILES, hydrogens last, ±0.1 kcal/mol)

## O=C(N[C@@H]1CCCCCN1)[C@@H]1CO[C@@H]2CCCCN[C@@H]2C1

conformer: shape, ΔE (kcal/mol)
1: O1-C2-N3-C4 3°; C2-N3-C4-C5 -167°; O1-C2-C11-C12 65°; C2 on C11 equatorial; C15 on C14 axial; N19 on C20 equatorial, 0.00
2: O1-C2-N3-C4 5°; C2-N3-C4-C5 -168°; O1-C2-C11-C12 63°; C2 on C11 equatorial; C15 on C14 axial; N19 on C20 equatorial, 0.02
3: O1-C2-N3-C4 7°; C2-N3-C4-C5 -169°; O1-C2-C11-C12 37°, 1.74
4: O1-C2-N3-C4 9°; C2-N3-C4-C5 -78°; O1-C2-C11-C12 41°, 2.08

## O=C(N[C@@H]1CCCCCN1)[C@H]1CO[C@@H]2CCCCN[C@H]2C1

1: O1-C2-N3-C4 10°; C2-N3-C4-C5 -170°; O1-C2-C11-C12 -70°; C2 on C11 equatorial; C15 on C14 equatorial; N19 on C20 equatorial, 0.00
2: O1-C2-N3-C4 -173°; C2-N3-C4-C5 -171°; O1-C2-C11-C12 -49°; C2 on C11 equatorial; C15 on C14 equatorial; N19 on C20 equatorial, 1.91
3: O1-C2-N3-C4 0°; C2-N3-C4-C5 -78°; O1-C2-C11-C12 -59°; C2 on C11 equatorial; C15 on C14 equatorial; N19 on C20 equatorial, 1.95
4: O1-C2-N3-C4 8°; C2-N3-C4-C5 -77°; O1-C2-C11-C12 143°; hydrogen bond N3-H···O13 2.24 Å, 2.82
5: O1-C2-N3-C4 4°; C2-N3-C4-C5 -173°; O1-C2-C11-C12 130°; C2 on C11 equatorial; C15 on C14 equatorial; N19 on C20 equatorial, 3.33

## N[C@@H](C(=O)NCC(F)(F)F)C1CCC1

1: H15-N1-C2-C3 -162°; N1-C2-C3-O4 -156°; C2-C3-N5-C6 173°; C3-N5-C6-C7 -104°; N5-C6-C7-F8 -180°, 0.00
2: H15-N1-C2-C3 -163°; N1-C2-C3-O4 -164°; C2-C3-N5-C6 179°; C3-N5-C6-C7 111°; N5-C6-C7-F8 180°, 0.02
3: H15-N1-C2-C3 -162°; N1-C2-C3-O4 -156°; C2-C3-N5-C6 -180°; C3-N5-C6-C7 106°; N5-C6-C7-F8 60°, 0.05
4: H15-N1-C2-C3 153°; N1-C2-C3-O4 169°; C2-C3-N5-C6 -175°; C3-N5-C6-C7 106°; N5-C6-C7-F8 -59°, 0.10
5: H15-N1-C2-C3 160°; N1-C2-C3-O4 164°; C2-C3-N5-C6 -175°; C3-N5-C6-C7 107°; N5-C6-C7-F8 60°, 0.13

## O=C(CBr)Nc1cccc(C(=O)O)c1

1: O1-C2-C3-Br4 179°; O1-C2-N5-C6 0°; C2-N5-C6-C7 1°; C9-C10-C11-O12 180°; C10-C11-O13-H21 -180°, 0.00
2: O1-C2-C3-Br4 -176°; O1-C2-N5-C6 1°; C2-N5-C6-C7 -2°; C9-C10-C11-O12 0°; C10-C11-O13-H21 -180°, 0.23
3: O1-C2-C3-Br4 179°; O1-C2-N5-C6 -1°; C2-N5-C6-C7 -180°; C9-C10-C11-O12 1°; C10-C11-O13-H21 180°, 0.69
4: O1-C2-C3-Br4 -177°; O1-C2-N5-C6 0°; C2-N5-C6-C7 179°; C9-C10-C11-O12 -178°; C10-C11-O13-H21 -180°, 1.12

## O=C(C(=O)C1CCC1)c1ccc(C(F)(F)F)cc1

1: O1-C2-C3-O4 140°; C2-C3-C5-C6 -176°; O1-C2-C9-C10 -3°; C11-C12-C13-F14 -29°, 0.00
2: O1-C2-C3-O4 142°; C2-C3-C5-C6 -71°; O1-C2-C9-C10 -8°; C11-C12-C13-F14 119°, 0.03
3: O1-C2-C3-O4 -143°; C2-C3-C5-C6 73°; O1-C2-C9-C10 -173°; C11-C12-C13-F14 53°, 0.04
4: O1-C2-C3-O4 149°; C2-C3-C5-C6 -173°; O1-C2-C9-C10 -10°; C11-C12-C13-F14 85°, 0.20
5: O1-C2-C3-O4 137°; C2-C3-C5-C6 -78°; O1-C2-C9-C10 -3°; C11-C12-C13-F14 -23°, 0.34

## COc1ccc(/C=C/c2ccc(C)cc2)cc1

1: C1-O2-C3-C4 1°; C5-C6-C7-C8 172°; C7-C8-C9-C10 169°, 0.00
2: C1-O2-C3-C4 0°; C5-C6-C7-C8 169°; C7-C8-C9-C10 -14°, 0.07
3: C1-O2-C3-C4 -1°; C5-C6-C7-C8 8°; C7-C8-C9-C10 -173°, 0.22